Tautomeric equilibria, computed (gas phase, 298.15 K, ±2 kJ/mol)

tautomer A: tautomer B; ΔH (A to B) (kJ/mol); ΔG (A to B) (kJ/mol)
- O=[N+]([O-])c1ccc(CC(O)=S)cc1: O=C(S)Cc1ccc([N+](=O)[O-])cc1; -17; -18
- O=[N+]([O-])c1ccc(C=C(O)S)cc1: O=C(S)Cc1ccc([N+](=O)[O-])cc1; -55; -55